Enthalpies of homolysis of CC(C)(C)C1CCCC1C=O, computed (gas phase, 298.15 K, ±0.02 eV)

bond: radicals formed; enthalpy of homolysis (eV)
- C-C: CC(C)(C)C1[CH]CCC1 + [CH]=O (formyl radical); 3.502
- C-C: C[C](C)C (tert-butyl radical) + O=CC1[CH]CCC1; 3.593
- C-C: [CH3] (methyl radical) + C[C](C)C1CCCC1C=O; 3.764
- C-H: CC(C)(C)C1CCC[C]1C=O + [H] (hydrogen atom); 3.802
- C-H: CC(C)(C)C1CCCC1[C]=O + [H] (hydrogen atom); 3.869
- C-H: CC(C)(C)[C]1CCCC1C=O + [H] (hydrogen atom); 4.123
- C-H: CC(C)(C)C1[CH]CCC1C=O + [H] (hydrogen atom); 4.189
- C-H: CC(C)(C)C1CC[CH]C1C=O + [H] (hydrogen atom); 4.202
- C-H: CC(C)(C)C1C[CH]CC1C=O + [H] (hydrogen atom); 4.226
- C-H: [CH2]C(C)(C)C1CCCC1C=O + [H] (hydrogen atom); 4.400